**Acidities (calculated, isolated molecules, 298.15 K, machine-learned potential, ±2 kJ/mol)**

O=C(CCCCO)OO:

ion formed,atom,deprotonation enthalpy (kJ/mol)
O=C([CH-]CCCO)OO,C,1456.2
O=C(CCCCO)O[O-],O,1471.1
O=C(CCCC[O-])OO,O,1525.0

CS(=O)(=O)N1CCC(C#N)CC1:

ion formed,atom,deprotonation enthalpy (kJ/mol)
[CH2-]S(=O)(=O)N1CCC(C#N)CC1,C,1498.5
CS(=O)(=O)N1CC[C-](C#N)CC1,C,1519.4

OCc1ccc2ccc(-c3ccccc3)nc2c1:

ion formed,atom,deprotonation enthalpy (kJ/mol)
[O-]Cc1ccc2ccc(-c3ccccc3)nc2c1,O,1526.2

C#CCNC(=O)CCN:

ion formed,atom,deprotonation enthalpy (kJ/mol)
C#CC[N-]C(=O)CCN,N,1472.3
C#CCNC(=O)[CH-]CN,C,1544.1
[C-]#CCNC(=O)CCN,C,1547.0

O=C(O)c1oc(C2CC2)cc1CO:

ion formed,atom,deprotonation enthalpy (kJ/mol)
O=C([O-])c1oc(C2CC2)cc1CO,O,1384.6

NCCOC(=O)c1cccc(CN)c1:

ion formed,atom,deprotonation enthalpy (kJ/mol)
[NH-]Cc1cccc(C(=O)OCCN)c1,N,1611.9
[NH-]CCOC(=O)c1cccc(CN)c1,N,1624.8

CC(=O)Nc1nc2ccc(C(C)=O)cc2[nH]1:

ion formed,atom,deprotonation enthalpy (kJ/mol)
CC(=O)Nc1nc2ccc(C(C)=O)cc2[n-]1,N,1374.1
CC(=O)[N-]c1nc2ccc(C(C)=O)cc2[nH]1,N,1382.3
[CH2-]C(=O)Nc1nc2ccc(C(C)=O)cc2[nH]1,C,1456.7
[CH2-]C(=O)c1ccc2nc(NC(C)=O)[nH]c2c1,C,1522.4